One bond to hydrogen stretched or pressed: calculated positions (Å) and forces (kJ/mol/Å, ±0.9); atoms in the order of the SMILES, hydrogens last

molecule                                bond    relaxed length (Å)  length (Å)  force on H, away from its neighbour (kJ/mol/Å)  energy above the relaxed shape (kJ/mol)
COc1ccc(/C=C/[C@H]2C[C@H]2C(F)(F)F)cc1  C1–H18  1.090               0.959       615.0                                           35.5

COc1ccc(/C=C/[C@H]2C[C@H]2C(F)(F)F)cc1:

{"atoms": ["C", "O", "C", "C", "C", "C", "C", "C", "C", "C", "C", "C", "F", "F", "F", "C", "C", "H", "H", "H", "H", "H", "H", "H", "H", "H", "H", "H", "H", "H"],
 "positions": [[5.569, -0.499, -1.4], [4.606, 0.521, -1.219], [3.374, 0.133, -0.797], [3.011, -1.18, -0.52], [1.712, -1.452, -0.094], [0.76, -0.448, 0.065], [-0.588, -0.806, 0.511], [-1.611, 0.034, 0.716], [-2.93, -0.43, 1.182], [-3.802, 0.448, 2.042], [-4.234, 0.12, 0.647], [-4.282, 1.18, -0.399], [-5.518, 1.693, -0.497], [-3.456, 2.206, -0.152], [-3.964, 0.703, -1.608], [1.153, 0.869, -0.221], [2.434, 1.157, -0.642], [5.281, -1.134, -2.058], [5.777, -1.016, -0.462], [6.468, -0.001, -1.746], [3.713, -1.991, -0.629], [1.435, -2.477, 0.119], [-0.751, -1.865, 0.687], [-1.49, 1.097, 0.551], [-2.974, -1.489, 1.399], [-3.448, 1.453, 2.216], [-4.349, 0.0, 2.857], [-5.037, -0.592, 0.519], [0.446, 1.68, -0.115], [2.736, 2.171, -0.864]],
 "forces": [[186.4, 380.7, 403.5], [-9.9, 13.3, 5.5], [4.5, -0.6, -1.5], [1.4, 1.9, -1.2], [-2.4, -3.6, 1.7], [0.2, 0.6, -0.1], [-1.6, 2.4, 0.2], [1.8, 0.0, -0.7], [1.5, -1.0, -0.1], [-2.0, 0.6, 1.5], [-2.1, -1.7, -1.4], [-1.1, -1.7, 0.0], [0.2, 0.0, -0.1], [1.1, 1.3, 0.2], [-0.2, 0.2, 0.8], [-1.8, -0.9, 0.3], [0.7, 0.2, -0.6], [-188.7, -405.6, -422.0], [5.3, 7.3, 6.7], [3.7, 4.5, 8.1], [0.1, -0.3, -0.3], [0.9, 1.9, -0.6], [0.1, -0.3, 0.1], [-0.3, -1.7, 0.4], [0.1, 0.4, -0.3], [0.5, 0.3, 0.4], [0.6, 0.3, -0.6], [1.3, 1.6, 0.1], [-0.1, 0.5, 0.1], [-0.2, -0.3, 0.2]]}